Bond dissociation enthalpies of CC(Cl)C=O (calculated, gas phase, 298.15 K, machine-learned potential, ±0.017 eV)

bond: radicals formed | bond dissociation enthalpy (eV)
C-Cl: C[CH]C=O + [Cl] | 3.169
C-C: C[CH]Cl + [CH]=O | 3.437
C-C: [CH3] + O=C[CH]Cl | 3.479
C-H: C[C](Cl)C=O + [H] | 3.693
C-H: CC(Cl)[C]=O + [H] | 3.913
C-H: [CH2]C(Cl)C=O + [H] | 4.425